# Reaction enthalpies from bond strengths, calculated (isolated molecules, 298.15 K, bond dissociation enthalpies in kJ/mol, ±2 kJ/mol)

CCCN(C)C=CSC + hydrogen sulfide (S) → CCCS + CNC=CSC; broken C-N in CCCN(C)C=CSC 270, S-H in hydrogen sulfide (S) 380; formed C-S in CCCS 313, N-H in CNC=CSC 338; ΔH 650 - 651 = -1 kJ/mol

CN(C)C=CCF + hydrogen peroxide (OO) → water (O) + CN(C)C=C(O)CF; broken H-C in CN(C)C=CCF 466, O-O in hydrogen peroxide (OO) 210; formed H-O in water (O) 496, C-O in CN(C)C=C(O)CF 453; ΔH 676 - 949 = -273 kJ/mol